**Vibrations (calculated, gas phase, harmonic)**

OCCOC(=S)CBr, C4H7BrO2S

Vibrational wavenumbers, cm⁻¹: 30, 54, 62, 144, 179, 228, 278, 342, 389, 492, 516, 595, 692, 764, 860, 908, 935, 1051, 1106, 1130, 1144, 1214, 1239, 1267, 1280, 1344, 1389, 1408, 1440, 1469, 1497, 1507, 3029, 3063, 3108, 3114, 3126, 3207, 3820
Zero-point energy: 70.7 kcal/mol
Entropy at 298.15 K (vibrations below 60 cm^-1 counted as 60): 418.1 J/(mol K)
Rotational constants (GHz): 1.246, 0.754, 0.498

OCCOC(=S)Cc1ccccc1, C10H12O2S

Vibrational wavenumbers, cm⁻¹: 25, 46, 50, 74, 102, 154, 216, 259, 272, 348, 382, 393, 412, 478, 493, 524, 591, 628, 648, 709, 726, 786, 832, 862, 875, 897, 935, 954, 990, 1009, 1019, 1046, 1050, 1092, 1104, 1122, 1147, 1175, 1200, 1217, 1236, 1242, 1278, 1305, 1329, 1347, 1364, 1399, 1414, 1426, 1481, 1487, 1490, 1504, 1532, 1633, 1650, 3042, 3069, 3082, 3109, 3149, 3153, 3178, 3180, 3191, 3199, 3210, 3801
Zero-point energy: 127.7 kcal/mol
Entropy at 298.15 K (vibrations below 60 cm^-1 counted as 60): 469.2 J/(mol K)
Rotational constants (GHz): 0.986, 0.552, 0.438

OCOC(=S)CC1CC1, C6H10O2S

Vibrational wavenumbers, cm⁻¹: 38, 61, 82, 164, 178, 275, 312, 340, 391, 448, 561, 635, 657, 750, 778, 815, 848, 895, 959, 966, 1012, 1054, 1060, 1079, 1106, 1142, 1150, 1202, 1217, 1235, 1250, 1292, 1322, 1348, 1414, 1438, 1468, 1474, 1482, 1513, 1519, 3054, 3067, 3124, 3145, 3149, 3177, 3178, 3232, 3244, 3737
Zero-point energy: 98.7 kcal/mol
Entropy at 298.15 K (vibrations below 60 cm^-1 counted as 60): 407.8 J/(mol K)
Rotational constants (GHz): 2.352, 0.809, 0.734

OCOC(=S)CCc1ccccc1, C10H12O2S

Vibrational wavenumbers, cm⁻¹: 30, 34, 50, 98, 112, 169, 182, 283, 315, 347, 372, 412, 461, 497, 556, 573, 628, 632, 669, 702, 712, 764, 780, 860, 896, 935, 960, 966, 988, 1006, 1019, 1033, 1050, 1061, 1095, 1128, 1155, 1174, 1199, 1210, 1231, 1254, 1280, 1322, 1338, 1350, 1368, 1380, 1436, 1468, 1483, 1487, 1496, 1513, 1534, 1633, 1654, 3052, 3067, 3068, 3105, 3133, 3166, 3174, 3178, 3187, 3196, 3208, 3737
Zero-point energy: 128.1 kcal/mol
Entropy at 298.15 K (vibrations below 60 cm^-1 counted as 60): 462.9 J/(mol K)
Rotational constants (GHz): 1.097, 0.494, 0.428